Conformers (calculated, isolated molecules, atoms numbered as in the SMILES, hydrogens last, ±0.1 kcal/mol):

CC/C=C/C=C/C=C\Cl:

| conformer | shape | relative energy (kcal/mol) |
| --- | --- | --- |
| 1 | C1-C2-C3-C4 118°; C3-C4-C5-C6 -180°; C5-C6-C7-C8 -180° | 0.00 |
| 2 | C1-C2-C3-C4 1°; C3-C4-C5-C6 180°; C5-C6-C7-C8 -180° | 0.09 |
| 3 | C1-C2-C3-C4 -120°; C3-C4-C5-C6 27°; C5-C6-C7-C8 180° | 3.11 |
| 4 | C1-C2-C3-C4 119°; C3-C4-C5-C6 29°; C5-C6-C7-C8 179° | 3.13 |
| 5 | C1-C2-C3-C4 118°; C3-C4-C5-C6 -180°; C5-C6-C7-C8 5° | 3.68 |

CC/C=C/C=C\C=C\Cl:

| conformer | shape | relative energy (kcal/mol) |
| --- | --- | --- |
| 1 | C1-C2-C3-C4 -118°; C3-C4-C5-C6 -180°; C5-C6-C7-C8 -180° | 0.00 |
| 2 | C1-C2-C3-C4 0°; C3-C4-C5-C6 -180°; C5-C6-C7-C8 -180° | 0.05 |
| 3 | C1-C2-C3-C4 -119°; C3-C4-C5-C6 -42°; C5-C6-C7-C8 174° | 2.96 |
| 4 | C1-C2-C3-C4 -1°; C3-C4-C5-C6 -176°; C5-C6-C7-C8 42° | 3.09 |
| 5 | C1-C2-C3-C4 115°; C3-C4-C5-C6 -176°; C5-C6-C7-C8 42° | 3.09 |

CC/C=C/C=C/C=C/F:

| conformer | shape | relative energy (kcal/mol) |
| --- | --- | --- |
| 1 | C1-C2-C3-C4 117°; C3-C4-C5-C6 180°; C5-C6-C7-C8 180° | 0.00 |
| 2 | C1-C2-C3-C4 0°; C3-C4-C5-C6 180°; C5-C6-C7-C8 -180° | 0.12 |
| 3 | C1-C2-C3-C4 -117°; C3-C4-C5-C6 -179°; C5-C6-C7-C8 37° | 2.95 |
| 4 | C1-C2-C3-C4 0°; C3-C4-C5-C6 -179°; C5-C6-C7-C8 37° | 3.06 |
| 5 | C1-C2-C3-C4 119°; C3-C4-C5-C6 33°; C5-C6-C7-C8 38° | 5.80 |

CC/C=C/C=C\C=C/F:

| conformer | shape | relative energy (kcal/mol) |
| --- | --- | --- |
| 1 | C1-C2-C3-C4 -118°; C3-C4-C5-C6 -179°; C5-C6-C7-C8 -180° | 0.00 |
| 2 | C1-C2-C3-C4 0°; C3-C4-C5-C6 180°; C5-C6-C7-C8 180° | 0.06 |
| 3 | C1-C2-C3-C4 120°; C3-C4-C5-C6 43°; C5-C6-C7-C8 -174° | 2.98 |
| 4 | C1-C2-C3-C4 -117°; C3-C4-C5-C6 42°; C5-C6-C7-C8 -174° | 3.03 |
| 5 | C1-C2-C3-C4 -1°; C3-C4-C5-C6 -178°; C5-C6-C7-C8 47° | 3.31 |

CC/C=C/C=C\C=C\F:

| conformer | shape | relative energy (kcal/mol) |
| --- | --- | --- |
| 1 | C1-C2-C3-C4 118°; C3-C4-C5-C6 180°; C5-C6-C7-C8 180° | 0.00 |
| 2 | C1-C2-C3-C4 0°; C3-C4-C5-C6 180°; C5-C6-C7-C8 180° | 0.07 |
| 3 | C1-C2-C3-C4 -118°; C3-C4-C5-C6 175°; C5-C6-C7-C8 -43° | 2.95 |
| 4 | C1-C2-C3-C4 -2°; C3-C4-C5-C6 -175°; C5-C6-C7-C8 43° | 3.00 |
| 5 | C1-C2-C3-C4 -121°; C3-C4-C5-C6 -43°; C5-C6-C7-C8 174° | 3.00 |

CC/C=C/C=C/C=C\N:

| conformer | shape | relative energy (kcal/mol) |
| --- | --- | --- |
| 1 | C1-C2-C3-C4 117°; C3-C4-C5-C6 179°; C5-C6-C7-C8 178°; C7-C8-N9-H21 -23° | 0.00 |
| 2 | C1-C2-C3-C4 -1°; C3-C4-C5-C6 180°; C5-C6-C7-C8 179°; C7-C8-N9-H21 -23° | 0.16 |
| 3 | C1-C2-C3-C4 -117°; C3-C4-C5-C6 -177°; C5-C6-C7-C8 28°; C7-C8-N9-H21 153° | 1.21 |
| 4 | C1-C2-C3-C4 120°; C3-C4-C5-C6 -177°; C5-C6-C7-C8 28°; C7-C8-N9-H21 154° | 1.21 |
| 5 | C1-C2-C3-C4 120°; C3-C4-C5-C6 -30°; C5-C6-C7-C8 177°; C7-C8-N9-H21 -155° | 3.11 |